# Interaction energies of CO/C=N/O and fluorobenzene (Fc1ccccc1), H···C (computed, gas phase, molecules kept rigid in the shapes that they have in contact, zero with the same shapes far apart, machine-learned potential, ±0.1 kcal/mol)

| distance (Å) | interaction energy (kcal/mol) |
| --- | --- |
| 2.00 | -1.6 |
| 2.20 | -3.4 |
| 2.40 | -3.7 |
| 2.60 | -3.5 |
| 2.80 | -3.1 |
| 3.10 | -2.4 |
| 3.40 | -1.8 |
| 3.90 | -1.1 |
| 4.40 | -0.7 |
| 5.40 | -0.3 |
| 6.40 | -0.1 |
| 8.40 | 0.0 |